Calculated geometry and vibrations (isolated molecules, Å, at the energy minimum):

Clc1ccc([C@@H](CCCc2ccccc2)Nc2ccncn2)cc1, C20H20ClN3

Vibrational wavenumbers, cm⁻¹: 15, 23, 25, 31, 49, 53, 68, 77, 123, 151, 158, 171, 217, 242, 276, 290, 316, 339, 368, 384, 396, 413, 414, 434, 458, 484, 521, 531, 555, 572, 587, 620, 628, 641, 692, 709, 716, 729, 746, 761, 790, 818, 827, 831, 841, 847, 866, 871, 903, 934, 959, 965, 981, 985, 994, 996, 1008, 1018, 1020, 1021, 1033, 1050, 1076, 1094, 1099, 1117, 1120, 1120, 1145, 1173, 1184, 1192, 1199, 1205, 1205, 1223, 1231, 1263, 1291, 1311, 1314, 1322, 1334, 1337, 1357, 1376, 1381, 1386, 1396, 1401, 1430, 1440, 1468, 1483, 1490, 1493, 1498, 1529, 1535, 1559, 1611, 1623, 1631, 1640, 1646, 1653, 2983, 3027, 3031, 3037, 3068, 3086, 3087, 3164, 3170, 3172, 3174, 3178, 3186, 3189, 3196, 3207, 3211, 3212, 3217, 3592
Zero-point energy: 226.3 kcal/mol
Entropy at 298.15 K (vibrations below 60 cm^-1 counted as 60): 631.4 J/(mol K)
Rotational constants (GHz): 0.278, 0.131, 0.105

44
C20H20ClN3
Cl 3.989 -2.472 -4.744
C 3.163 -1.860 -3.351
C 3.871 -1.656 -2.174
C 3.199 -1.166 -1.061
C 1.836 -0.879 -1.113
C 1.148 -0.284 0.101
C 1.267 1.244 0.092
C 1.121 1.921 1.455
C -0.248 1.814 2.134
C -1.396 2.327 1.299
C -1.340 3.581 0.685
C -2.397 4.043 -0.089
C -3.534 3.258 -0.264
C -3.605 2.013 0.346
C -2.544 1.554 1.123
N -0.245 -0.661 0.182
C -0.680 -1.871 0.610
C 0.181 -2.960 0.829
C -0.405 -4.127 1.273
N -1.721 -4.261 1.492
C -2.436 -3.167 1.241
N -2.001 -1.984 0.818
C 1.146 -1.101 -2.301
C 1.804 -1.588 -3.425
H 4.926 -1.882 -2.133
H 3.745 -1.007 -0.139
H 1.667 -0.658 0.993
H 0.541 1.646 -0.622
H 2.252 1.492 -0.305
H 1.371 2.976 1.328
H 1.875 1.512 2.132
H -0.450 0.779 2.413
H -0.204 2.380 3.068
H -0.464 4.203 0.811
H -2.334 5.016 -0.558
H -4.353 3.615 -0.872
H -4.480 1.392 0.217
H -2.608 0.575 1.583
H -0.953 0.053 0.115
H 1.242 -2.903 0.641
H 0.203 -5.003 1.461
H -3.504 -3.244 1.403
H 0.085 -0.901 -2.346
H 1.272 -1.760 -4.349

O=[N+]([O-])[C@@H]1C[C@H]1Cc1ccccc1, C10H11NO2

Vibrational wavenumbers, cm⁻¹: 36, 57, 65, 92, 165, 216, 234, 332, 370, 413, 433, 486, 501, 617, 629, 689, 716, 718, 764, 800, 827, 857, 864, 898, 933, 968, 991, 1002, 1008, 1019, 1033, 1050, 1082, 1092, 1104, 1124, 1157, 1174, 1200, 1224, 1230, 1246, 1302, 1336, 1362, 1365, 1407, 1424, 1483, 1489, 1497, 1534, 1604, 1632, 1654, 3044, 3088, 3153, 3170, 3171, 3176, 3188, 3198, 3209, 3242, 3255
Zero-point energy: 122.1 kcal/mol
Entropy at 298.15 K (vibrations below 60 cm^-1 counted as 60): 442.0 J/(mol K)
Rotational constants (GHz): 1.774, 0.436, 0.397

24
C10H11NO2
O 0.019 1.815 3.786
N -0.065 2.185 2.624
O -0.056 3.351 2.256
C -0.174 1.168 1.579
C -0.854 -0.124 1.930
C 0.631 -0.087 1.761
C 1.344 -0.719 0.580
C 0.583 -0.659 -0.716
C 0.738 0.424 -1.582
C 0.013 0.498 -2.767
C -0.877 -0.516 -3.103
C -1.036 -1.603 -2.251
C -0.310 -1.671 -1.067
H -0.303 1.616 0.609
H -1.457 -0.553 1.145
H -1.231 -0.201 2.938
H 1.182 -0.107 2.691
H 1.547 -1.761 0.832
H 2.310 -0.226 0.458
H 1.437 1.211 -1.330
H 0.148 1.342 -3.428
H -1.438 -0.463 -4.025
H -1.720 -2.399 -2.509
H -0.431 -2.523 -0.409